**Calculated interaction energies of CC(=O)C=O and methylamine, CN, C···N (gas phase, molecules kept rigid in the shapes that they have in contact, zero with the same shapes far apart, from a machine-learned potential, ±0.1 kcal/mol)**

distance (Å)	interaction energy (kcal/mol)
2.41	-3.8
2.61	-6.0
2.81	-6.5
3.01	-6.2
3.21	-5.5
3.51	-4.3
3.81	-3.3
4.31	-2.0
4.81	-1.3
5.81	-0.5
6.81	-0.2
8.81	-0.1